# Reaction energies, calculated (gas phase, 298.15 K, from a machine-learned potential, ±3 kJ/mol)

reaction: reaction enthalpy (kJ/mol)
CC(=O)OOC(=O)CC(C)(C)C + C = CC + CC(=O)OOC(=O)CC(C)C: 20.0
CC(=O)OOC(=O)CC(C)(C)C + ClCl = CC(C)(C)CC(=O)OOC(=O)CCl + Cl: -90.5
CC(=O)OOC(=O)CC(C)(C)C + ClCl = CC(=O)OOC(=O)CC(C)(C)CCl + Cl: -122.4
CC(=O)OOC(=O)CC(C)(C)C + [H][H] = CC(=O)O + CC(C)(C)CC(=O)O: -328.3